## Bond lengths and angles (computed, isolated molecules, atoms numbered as in the SMILES, hydrogens last)

### CC(=O)Nc1coc(S(C)(=O)=O)n1

bond: length (Å)
C1-C2: 1.505
C2=O3: 1.215
C2-N4: 1.369
N4-C5: 1.384
C5:C6: 1.356
C6:O7: 1.377
O7:C8: 1.332
C8-S9: 1.775
S9-C10: 1.758
S9=O11: 1.428
S9=O12: 1.428
C8:N13: 1.293
N13:C5: 1.384

angle: value (degrees)
C1-C2-O3: 123.2
C1-C2-N4: 115.5
O3-C2-N4: 121.3
C2-N4-C5: 122.9
N4-C5-C6: 131.3
N4-C5-N13: 118.8
C6-C5-N13: 109.9
C5-C6-O7: 106.7
C6-O7-C8: 104.4
O7-C8-S9: 117.6
O7-C8-N13: 115.8
S9-C8-N13: 126.6
C8-S9-C10: 100.9
C8-S9-O11: 107.5

### CCCc1nnncc1Nc1cc2c(cc1OC)CCCC2

bond: length (Å)
C1-C2: 1.521
C2-C3: 1.531
C3-C4: 1.497
C4:N5: 1.330
N5:N6: 1.327
N6:N7: 1.317
N7:C8: 1.333
C8:C9: 1.390
C9-N10: 1.374
N10-C11: 1.402
C11:C12: 1.384
C12:C13: 1.399
C13:C14: 1.392
C14:C15: 1.402
C15:C16: 1.382
C16-O17: 1.365
O17-C18: 1.416
C14-C19: 1.510
C19-C20: 1.523
C20-C21: 1.522
C21-C22: 1.522
C9:C4: 1.404
C16:C11: 1.406
C22-C13: 1.510

angle: value (degrees)
C1-C2-C3: 111.9
C2-C3-C4: 112.1
C3-C4-N5: 116.5
C3-C4-C9: 122.5
N5-C4-C9: 121.0
C4-N5-N6: 121.5
N5-N6-N7: 120.3
N6-N7-C8: 120.5
N7-C8-C9: 122.5
C8-C9-N10: 125.4
C8-C9-C4: 114.2
N10-C9-C4: 120.4
C9-N10-C11: 126.6
N10-C11-C12: 123.6

### NCc1cc(S(N)(=O)=O)c2ncncc2c1

bond: length (Å)
N1-C2: 1.456
C2-C3: 1.508
C3:C4: 1.419
C4:C5: 1.368
C5-S6: 1.765
S6-N7: 1.635
S6=O8: 1.426
S6=O9: 1.429
C5:C10: 1.420
C10:N11: 1.360
N11:C12: 1.311
C12:N13: 1.358
N13:C14: 1.313
C14:C15: 1.413
C15:C16: 1.415
C16:C3: 1.370
C15:C10: 1.408

angle: value (degrees)
N1-C2-C3: 111.9
C2-C3-C4: 118.5
C2-C3-C16: 122.4
C4-C3-C16: 119.1
C3-C4-C5: 121.4
C4-C5-S6: 118.6
C4-C5-C10: 120.5
S6-C5-C10: 120.8
C5-S6-N7: 101.9
C5-S6-O8: 107.0
C5-S6-O9: 108.2
N7-S6-O8: 111.8
N7-S6-O9: 106.1
O8-S6-O9: 120.3

### CCC/N=C/[N+](=O)[O-]

bond: length (Å)
C1-C2: 1.521
C2-C3: 1.521
C3-N4: 1.454
N4=C5: 1.247
C5-N6: 1.485
N6=O7: 1.212
N6-O8: 1.227

angle: value (degrees)
C1-C2-C3: 111.4
C2-C3-N4: 109.7
C3-N4-C5: 117.3
N4-C5-N6: 119.3
C5-N6-O7: 119.6
C5-N6-O8: 113.9
O7-N6-O8: 126.4